Effects of one substituent (computed, gas phase, 298.15 K, from a machine-learned potential, ±0.6 kcal/mol):

**Bond dissociation enthalpy**

{"substituent": "vinyl", "molecule": "C=CCC(CC=O)B(O)O", "product": "C=CCC([CH]C=O)B(O)O + [H]", "bond_dissociation_enthalpy_kcal_per_mol": 86.5}
{"substituent": "acetoxy", "molecule": "CC(=O)OCC(CC=O)B(O)O", "product": "CC(=O)OCC([CH]C=O)B(O)O + [H]", "bond_dissociation_enthalpy_kcal_per_mol": 86.6}
{"substituent": "carboxymethyl", "molecule": "O=CCC(CCC(=O)O)B(O)O", "product": "O=C[CH]C(CCC(=O)O)B(O)O + [H]", "bond_dissociation_enthalpy_kcal_per_mol": 87.0}
{"substituent": "hydroxymethyl", "molecule": "O=CCC(CCO)B(O)O", "product": "O=C[CH]C(CCO)B(O)O + [H]", "bond_dissociation_enthalpy_kcal_per_mol": 87.1}
{"substituent": "H", "molecule": "CC(CC=O)B(O)O", "product": "CC([CH]C=O)B(O)O + [H]", "bond_dissociation_enthalpy_kcal_per_mol": 87.9}
{"substituent": "dimethylphosphino", "molecule": "CP(C)CC(CC=O)B(O)O", "product": "CP(C)CC([CH]C=O)B(O)O + [H]", "bond_dissociation_enthalpy_kcal_per_mol": 90.7}
{"substituent": "aminomethyl", "molecule": "NCCC(CC=O)B(O)O", "product": "NCCC([CH]C=O)B(O)O + [H]", "bond_dissociation_enthalpy_kcal_per_mol": 91.6}
{"substituent": "4-(trifluoromethyl)phenyl", "molecule": "O=CCC(Cc1ccc(C(F)(F)F)cc1)B(O)O", "product": "O=C[CH]C(Cc1ccc(C(F)(F)F)cc1)B(O)O + [H]", "bond_dissociation_enthalpy_kcal_per_mol": 91.6}

**Hydrolysis of the C(=O)-O bond with O**

{"substituent": "bromo", "molecule": "O=CCOC(=O)NCBr", "product": "O=C(O)NCBr + O=CCO", "reaction_enthalpy_kcal_per_mol": -0.7}
{"substituent": "aminomethyl", "molecule": "NCCNC(=O)OCC=O", "product": "NCCNC(=O)O + O=CCO", "reaction_enthalpy_kcal_per_mol": -0.4}
{"substituent": "formyl", "molecule": "O=CCNC(=O)OCC=O", "product": "O=CCNC(=O)O + O=CCO", "reaction_enthalpy_kcal_per_mol": 0.3}
{"substituent": "carboxy", "molecule": "O=CCOC(=O)NCC(=O)O", "product": "O=C(O)CNC(=O)O + O=CCO", "reaction_enthalpy_kcal_per_mol": 0.3}
{"substituent": "H", "molecule": "CNC(=O)OCC=O", "product": "CNC(=O)O + O=CCO", "reaction_enthalpy_kcal_per_mol": 0.4}
{"substituent": "acetyl", "molecule": "CC(=O)CNC(=O)OCC=O", "product": "CC(=O)CNC(=O)O + O=CCO", "reaction_enthalpy_kcal_per_mol": 0.4}
{"substituent": "acetamido", "molecule": "CC(=O)NCNC(=O)OCC=O", "product": "CC(=O)NCNC(=O)O + O=CCO", "reaction_enthalpy_kcal_per_mol": 0.5}
{"substituent": "methyl", "molecule": "CCNC(=O)OCC=O", "product": "CCNC(=O)O + O=CCO", "reaction_enthalpy_kcal_per_mol": 0.6}
{"substituent": "cyclopropyl", "molecule": "O=CCOC(=O)NCC1CC1", "product": "O=C(O)NCC1CC1 + O=CCO", "reaction_enthalpy_kcal_per_mol": 0.6}
{"substituent": "vinyl", "molecule": "C=CCNC(=O)OCC=O", "product": "C=CCNC(=O)O + O=CCO", "reaction_enthalpy_kcal_per_mol": 0.6}
{"substituent": "ethyl", "molecule": "CCCNC(=O)OCC=O", "product": "CCCNC(=O)O + O=CCO", "reaction_enthalpy_kcal_per_mol": 0.7}
{"substituent": "carbamoyl", "molecule": "NC(=O)CNC(=O)OCC=O", "product": "NC(=O)CNC(=O)O + O=CCO", "reaction_enthalpy_kcal_per_mol": 1.5}